**Reaction enthalpies from bond strengths, calculated (isolated molecules, 298.15 K, bond dissociation enthalpies in kJ/mol, machine-learned potential, ±2 kJ/mol)**

NC(=O)c1ccc(Cl)s1 + C (methane) → CC(N)=O (acetamide) + Clc1cccs1 (2-chlorothiophene): ΔH 20 kJ/mol
  broken: C-C in NC(=O)c1ccc(Cl)s1 442, C-H in C (methane) 438
  formed: C-C in CC(N)=O (acetamide) 367, C-H in Clc1cccs1 (2-chlorothiophene) 493

FC(F)(F)COc1cccc(S)c1 + C (methane) → CS (methanethiol) + FC(F)(F)COc1ccccc1: ΔH 22 kJ/mol
  broken: S-C in FC(F)(F)COc1cccc(S)c1 367, C-H in C (methane) 438
  formed: S-C in CS (methanethiol) 311, C-H in FC(F)(F)COc1ccccc1 472

CC(=O)c1ccc(S)cn1 + F (hydrogen fluoride) → CC(=O)c1ccc(F)cn1 + S (hydrogen sulfide): ΔH 34 kJ/mol
  broken: C-S in CC(=O)c1ccc(S)cn1 370, F-H in F (hydrogen fluoride) 570
  formed: C-F in CC(=O)c1ccc(F)cn1 526, S-H in S (hydrogen sulfide) 380

NC(=O)N1CCN(Cl)CC1 + CCl (chloromethane) → C (methane) + NC(=O)N1CCN(Cl)CC1Cl: ΔH -25 kJ/mol
  broken: H-C in NC(=O)N1CCN(Cl)CC1 387, C-Cl in CCl (chloromethane) 350
  formed: H-C in C (methane) 438, C-Cl in NC(=O)N1CCN(Cl)CC1Cl 324